Distorted molecules, calculated positions (Å), displacements from the relaxed shape (Å), forces (eV/Å, ±0.009) and work on the way back, half of force times distance (eV). Atoms in the order of the SMILES, hydrogens last

CC(=O)C[C@H]1CC[C@H]1C1CCC1:

atom x y z dx dy dz Fx Fy Fz work
C1 -1.673 -3.067 -0.957 0.008 -0.075 0.042 -0.840 5.160 -2.975 0.259
C2 -0.396 -2.212 -0.902 0.000 0.000 0.000 -0.225 -0.985 0.419 0.000
O3 0.567 -2.641 -0.302 0.000 0.000 0.000 0.198 0.191 -0.020 0.000
C4 -0.366 -0.868 -1.598 0.000 0.000 0.000 -0.262 -0.130 -0.058 0.000
C5 0.912 -0.098 -1.368 0.000 0.000 0.000 0.048 -0.026 0.042 0.000
C6 1.056 1.305 -1.995 0.000 0.000 0.000 -0.033 0.016 0.017 0.000
C7 1.823 1.744 -0.727 0.000 0.000 0.000 -0.025 0.011 0.008 0.000
C8 1.209 0.533 0.022 0.000 0.000 0.000 -0.027 -0.004 -0.012 0.000
C9 -0.005 0.914 0.835 0.000 0.000 0.000 -0.002 0.013 -0.007 0.000
C10 -0.741 -0.168 1.664 0.000 0.000 0.000 0.019 -0.016 0.030 0.000
C11 -0.923 0.876 2.786 0.000 0.000 0.000 -0.011 0.019 -0.021 0.000
C12 0.233 1.683 2.157 0.000 0.000 0.000 0.017 0.002 -0.005 0.000
H13 -1.582 -3.936 -0.473 0.000 0.000 0.000 0.370 -3.134 1.760 0.000
H14 -1.927 -3.174 -2.045 0.000 0.000 0.000 0.175 -0.288 0.907 0.000
H15 -2.500 -2.413 -0.571 0.000 0.000 0.000 0.567 -0.797 -0.067 0.000
H16 -1.240 -0.296 -1.276 0.000 0.000 0.000 -0.005 0.012 -0.003 0.000
H17 -0.514 -1.051 -2.668 0.000 0.000 0.000 0.001 0.008 0.003 0.000
H18 1.761 -0.719 -1.652 0.000 0.000 0.000 0.007 -0.005 0.001 0.000
H19 0.092 1.809 -2.075 0.000 0.000 0.000 0.008 -0.006 0.004 0.000
H20 1.569 1.380 -2.951 0.000 0.000 0.000 0.007 -0.004 -0.020 0.000
H21 1.606 2.732 -0.322 0.000 0.000 0.000 0.003 -0.011 -0.006 0.000
H22 2.898 1.639 -0.851 0.000 0.000 0.000 0.015 0.001 -0.006 0.000
H23 1.890 -0.042 0.649 0.000 0.000 0.000 0.017 -0.012 0.012 0.000
H24 -0.726 1.466 0.223 0.000 0.000 0.000 0.004 0.001 -0.001 0.000
H25 -1.637 -0.624 1.245 0.000 0.000 0.000 -0.009 -0.003 -0.009 0.000
H26 -0.048 -0.957 1.958 0.000 0.000 0.000 -0.009 0.006 -0.005 0.000
H27 -0.808 0.543 3.815 0.000 0.000 0.000 -0.002 -0.009 0.015 0.000
H28 -1.871 1.403 2.687 0.000 0.000 0.000 0.012 -0.004 0.001 0.000
H29 0.157 2.768 2.142 0.000 0.000 0.000 -0.003 -0.005 0.002 0.000
H30 1.194 1.399 2.591 0.000 0.000 0.000 -0.012 0.001 -0.005 0.000

Sum of the work: 0.259 eV. Energy above the relaxed shape: 0.244 eV

COC(=O)CC(=O)O/N=C\C(F)F:

atom x y z dx dy dz Fx Fy Fz work
C1 0.179 -3.052 -1.526 0.020 0.068 -0.010 5.269 -10.734 9.824 0.361
O2 -0.135 -2.588 0.011 -0.117 0.001 0.205 4.214 1.056 -6.094 0.871
C3 0.781 -1.480 0.052 0.092 0.003 0.001 -0.983 2.245 -0.874 0.042
O4 1.507 -0.841 -0.832 0.097 0.103 -0.085 -3.710 -4.219 4.365 0.583
C5 0.396 -1.029 1.459 -0.098 0.001 -0.018 6.698 0.440 1.875 0.345
C6 1.085 0.433 1.686 0.078 0.064 -0.002 -6.950 -2.981 -3.841 0.363
O7 1.928 0.643 2.391 -0.011 -0.021 0.022 5.969 1.273 4.552 -0.004
O8 0.538 1.467 0.975 0.205 0.073 -0.087 -2.579 -1.277 -1.144 0.261
N9 -0.748 0.874 0.272 0.003 -0.081 -0.013 3.703 -2.100 2.572 -0.074
C10 -1.373 1.812 -0.171 -0.119 -0.113 0.196 8.234 6.382 5.851 0.277
C11 -0.820 3.241 -0.267 -0.048 -0.106 0.088 -2.179 3.322 -2.252 0.223
F12 -1.232 3.783 -1.613 -0.186 -0.106 -0.047 0.866 -2.067 1.955 0.017
F13 -1.424 4.189 0.491 0.046 0.143 -0.082 -0.281 -1.106 0.888 0.122
H14 -0.305 -4.028 -1.564 0.177 -0.036 -0.001 -0.576 0.359 -0.010 0.057
H15 -0.150 -2.476 -2.119 -0.015 -0.093 0.138 -4.145 8.234 -7.671 0.881
H16 1.290 -3.426 -1.667 0.092 -0.032 0.006 -2.019 1.751 0.547 0.119
H17 -0.586 -1.298 1.757 -0.028 -0.189 0.019 -0.744 0.437 -0.032 0.031
H18 1.190 -1.710 2.201 0.116 -0.033 0.070 -2.277 1.744 -1.932 0.228
H19 -1.977 1.759 -0.811 0.133 0.074 0.172 -9.845 -1.931 -8.553 1.462
H20 0.199 3.497 -0.218 -0.090 0.047 -0.069 1.334 -0.824 -0.025 0.079

Sum of the work: 6.244 eV. Energy above the relaxed shape: 6.391 eV

CCCSC[SiH3]:

atom x y z dx dy dz Fx Fy Fz work
C1 1.002 -2.284 0.429 -0.085 -0.003 -0.051 2.778 0.906 1.486 0.157
C2 1.543 -0.816 0.182 -0.110 0.086 0.001 3.937 -4.484 -1.368 0.410
C3 1.079 -0.306 -1.135 -0.024 -0.021 -0.038 4.011 2.655 0.255 0.081
S4 -0.549 0.099 -0.965 0.132 0.075 0.134 -4.509 -0.690 -1.820 0.445
C5 -0.795 1.410 0.220 0.009 0.099 0.064 0.701 1.215 -4.255 0.073
Si6 -2.591 1.916 0.147 -0.037 -0.068 -0.048 2.073 3.798 0.750 0.185
H7 1.601 -2.721 1.279 0.078 -0.028 -0.109 -0.983 0.662 -0.224 0.035
H8 -0.017 -2.158 0.680 -0.023 0.080 0.074 -1.101 -0.843 -0.054 0.023
H9 1.312 -3.009 -0.332 0.012 -0.039 0.006 -0.856 0.595 -0.528 0.018
H10 1.512 -0.203 1.014 0.047 0.025 -0.007 -1.158 1.437 1.503 0.015
H11 2.690 -0.949 0.143 -0.049 0.012 0.064 -1.292 0.121 -0.295 -0.023
H12 1.357 -0.991 -1.970 0.093 -0.032 -0.029 -0.895 0.452 0.649 0.058
H13 1.689 0.676 -1.329 0.082 0.021 -0.005 -0.910 -1.508 -0.030 0.053
H14 -0.627 1.073 1.147 -0.080 0.155 0.006 1.090 -0.927 3.641 0.105
H15 -0.087 2.194 -0.150 0.028 0.069 -0.068 -0.770 -0.101 0.985 0.048
H16 -2.971 2.603 -1.055 -0.087 0.000 0.047 -0.039 0.156 -0.845 0.018
H17 -2.579 3.101 1.188 0.075 0.099 -0.072 -0.368 -1.287 -0.598 0.056
H18 -3.468 0.904 0.348 0.041 0.008 -0.127 -1.706 -2.158 0.748 0.091

Sum of the work: 1.849 eV. Energy above the relaxed shape: 1.835 eV

OB(O)C1C=CNC=C1:

atom x y z dx dy dz Fx Fy Fz work
O1 1.895 -0.017 -1.336 0.000 0.000 0.000 -0.007 -0.029 0.001 0.000
B2 1.039 -1.026 -1.008 0.000 0.000 0.000 0.011 0.003 -0.017 0.000
O3 0.955 -2.113 -1.824 0.000 0.000 0.000 0.010 0.005 0.000 0.000
C4 0.102 -0.951 0.270 0.000 0.000 0.000 -0.043 -0.039 0.062 0.000
C5 -1.285 -0.544 -0.192 0.000 0.000 0.000 0.296 0.253 0.132 0.000
C6 -1.710 0.718 -0.102 0.000 0.000 0.000 -0.111 1.299 0.347 0.000
N7 -0.965 1.795 0.497 -0.040 0.067 0.024 3.328 -6.464 -1.595 0.302
C8 0.098 1.305 1.324 0.000 0.000 0.000 -0.793 1.098 -0.169 0.000
C9 0.586 0.059 1.283 0.000 0.000 0.000 -0.250 0.087 -0.267 0.000
H10 1.862 0.684 -0.679 0.000 0.000 0.000 -0.005 0.024 -0.004 0.000
H11 1.527 -2.027 -2.590 0.000 0.000 0.000 -0.013 0.003 0.013 0.000
H12 0.049 -1.945 0.721 0.000 0.000 0.000 0.001 0.006 -0.001 0.000
H13 -1.925 -1.286 -0.645 0.000 0.000 0.000 -0.015 0.044 -0.039 0.000
H14 -2.676 1.031 -0.466 0.000 0.000 0.000 -0.080 -0.119 -0.058 0.000
H15 -1.422 2.549 0.766 0.000 0.000 0.000 -2.446 3.853 1.537 0.000
H16 0.462 2.046 2.020 0.000 0.000 0.000 0.111 -0.076 0.084 0.000
H17 1.365 -0.214 1.981 0.000 0.000 0.000 0.005 0.053 -0.027 0.000

Sum of the work: 0.302 eV. Energy above the relaxed shape: 0.284 eV

CN(C[C@H]1CO1)C(=O)Cc1ccc(Cl)cc1:

atom x y z dx dy dz Fx Fy Fz work
C1 -0.654 0.875 -1.245 0.000 0.000 0.000 -0.020 0.056 -0.079 0.000
N2 -0.733 -0.519 -0.850 0.000 0.000 0.000 -0.089 -0.541 -0.638 0.000
C3 -0.692 -1.496 -1.921 0.000 0.000 0.000 -0.060 0.048 -0.070 0.000
C4 -2.055 -1.857 -2.452 0.000 0.000 0.000 0.045 -0.005 0.009 0.000
C5 -3.255 -1.784 -1.631 0.000 0.000 0.000 -0.003 -0.013 0.028 0.000
O6 -2.980 -0.781 -2.622 0.000 0.000 0.000 -0.010 0.024 -0.013 0.000
C7 -0.690 -0.974 0.430 0.000 0.000 0.000 0.162 0.210 -1.851 0.000
O8 -0.717 -2.171 0.688 0.000 0.000 0.000 -0.009 0.467 0.422 0.000
C9 -0.530 0.160 1.361 0.040 0.110 -0.184 -0.963 -4.488 6.267 0.843
C10 0.811 0.660 1.596 0.000 0.000 0.000 1.065 1.125 -0.922 0.000
C11 0.992 2.038 1.660 0.000 0.000 0.000 0.350 0.225 0.130 0.000
C12 2.266 2.594 1.712 0.000 0.000 0.000 -0.032 0.018 0.124 0.000
C13 3.368 1.753 1.694 0.000 0.000 0.000 0.026 -0.003 -0.005 0.000
Cl14 4.960 2.433 1.747 0.000 0.000 0.000 0.001 -0.005 -0.009 0.000
C15 3.215 0.373 1.634 0.000 0.000 0.000 -0.065 0.021 0.085 0.000
C16 1.936 -0.165 1.586 0.000 0.000 0.000 0.026 -0.134 0.019 0.000
H17 0.369 1.156 -1.506 0.000 0.000 0.000 0.012 -0.012 -0.004 0.000
H18 -1.304 1.027 -2.103 0.000 0.000 0.000 0.006 -0.006 -0.011 0.000
H19 -0.996 1.524 -0.447 0.000 0.000 0.000 0.014 -0.003 -0.097 0.000
H20 -0.088 -1.085 -2.731 0.000 0.000 0.000 0.006 -0.011 -0.021 0.000
H21 -0.212 -2.400 -1.548 0.000 0.000 0.000 0.001 0.007 0.001 0.000
H22 -2.042 -2.562 -3.277 0.000 0.000 0.000 -0.011 -0.012 -0.009 0.000
H23 -3.169 -1.448 -0.606 0.000 0.000 0.000 -0.006 -0.003 -0.022 0.000
H24 -4.095 -2.426 -1.859 0.000 0.000 0.000 -0.008 -0.004 0.001 0.000
H25 -1.322 0.833 1.450 0.000 0.000 0.000 -0.971 1.350 -0.587 0.000
H26 -0.774 -0.499 2.462 0.000 0.000 0.000 0.543 1.680 -2.635 0.000
H27 0.130 2.693 1.670 0.000 0.000 0.000 0.006 -0.014 -0.075 0.000
H28 2.404 3.663 1.760 0.000 0.000 0.000 0.008 0.014 0.005 0.000
H29 4.087 -0.265 1.624 0.000 0.000 0.000 -0.016 -0.002 0.005 0.000
H30 1.809 -1.239 1.538 0.000 0.000 0.000 -0.007 0.012 -0.049 0.000

Sum of the work: 0.843 eV. Energy above the relaxed shape: 0.988 eV